Distorted molecules: computed positions (pm), displacements from the relaxed shape (pm), forces (nN, ±0.014) and work on the way back, half of force times distance (zJ); atoms in the order of the SMILES, hydrogens last

## C#CCCC(=O)O[C@@H](C)CC#C

atom  x (pm)  y (pm)  z (pm)  dx (pm)  dy (pm)  dz (pm)  Fx (nN)  Fy (nN)  Fz (nN)  work (zJ)
C1    385.9   260.7   247.6   13.0     -24.5    6.3      -2.735   -2.480   -2.715   -4
C2    332.6   173.7   176.7   0.2      -19.0    1.1      7.126    15.213   10.930   138
C3    281.7   87.7    96.7    2.2      6.2      -0.2     2.266    -9.028   -11.670  24
C4    147.4   53.6    114.9   19.9     -21.8    10.4     -12.987  6.305    -2.490   211
C5    68.1    -50.2   28.4    -4.2     -11.2    4.8      10.062   5.803    3.209    46
O6    123.5   -117.1  -47.1   -14.8    -0.1     -6.9     7.417    -6.816   -6.378   33
O7    -51.9   -46.4   29.5    9.7      -3.6     -2.5     -15.309  3.459    3.023    84
C8    -131.7  -141.4  -41.7   -4.3     5.4      1.5      9.733    -5.579   -5.729   40
C9    -256.8  -155.7  14.0    7.5      7.2      -4.4     -9.536   -2.936   0.435    47
C10   -125.9  -125.5  -200.4  5.6      -15.8    -9.1     -11.170  4.493    4.925    89
C11   -183.3  17.7    -217.6  20.7     3.2      -0.2     -8.935   8.275    -2.481   79
C12   -261.4  123.9   -234.3  2.7      7.0      3.2      10.432   -14.734  2.692    33
H13   394.9   360.4   285.0   -14.8    -6.0     -13.8    0.625    -0.500   0.408    6
H14   333.9   4.9     126.4   11.8     17.1     -6.1     2.727    -5.098   0.862    30
H15   328.6   93.9    -11.5   17.8     2.0      -4.5     -2.646   0.394    2.553    29
H16   105.0   61.8    215.1   11.2     -2.3     7.5      0.919    -0.549   0.210    -7
H17   89.3    180.0   71.2    6.6      12.4     3.6      1.453    -5.554   1.660    27
H18   -75.4   -235.5  -26.3   -6.9     2.4      6.7      -0.243   0.336    -0.095   -1
H19   -320.5  -247.9  -36.2   -1.2     -6.9     -2.3     2.996    3.554    1.619    16
H20   -315.4  -66.3   -11.6   4.8      3.5      -22.5    -0.406   -0.307   1.463    18
H21   -247.0  -184.5  118.9   8.6      6.1      -4.4     -0.750   0.973    0.012    0
H22   -178.7  -194.4  -269.5  0.5      -2.6     -24.2    -0.042   0.249    1.886    23
H23   -41.9   -104.1  -238.4  -12.3    -2.4     -9.8     11.443   0.402    -3.367   54
H24   -317.7  202.9   -258.4  -0.9     -4.3     -2.5     -2.440   4.122    -0.964   7

Sum of the work: 1023 zJ. Energy above the relaxed shape: 1076 zJ

## N[C@@H]1C=C1c1ccc(Cl)cc1

atom  x (pm)  y (pm)  z (pm)  dx (pm)  dy (pm)  dz (pm)  Fx (nN)  Fy (nN)  Fz (nN)  work (zJ)
N1    -146.7  -262.0  105.5   1.2      3.4      -0.9     0.123    -3.509   -0.011   6
C2    -5.1    -233.3  84.1    2.4      4.8      -0.3     -0.639   -6.504   -2.232   16
C3    83.5    -169.0  180.2   4.9      -6.5     -1.2     0.386    0.393    1.372    1
C4    47.0    -101.4  78.1    7.7      -3.5     3.6      -0.707   6.715    -5.884   25
C5    39.7    25.4    -12.0   8.7      2.4      -7.9     -5.331   -7.606   1.021    36
C6    94.4    135.5   33.5    -4.9     -3.4     -0.9     4.063    7.082    -0.504   22
C7    87.0    257.1   -50.5   -3.5     2.7      -8.7     7.145    -0.658   11.282   62
C8    9.3     253.4   -151.5  -3.2     -0.4     5.4      -1.721   3.965    -6.157   15
Cl9   3.9     390.3   -255.2  3.3      -7.7     -3.3     -0.314   1.209    -0.871   4
C10   -56.0   143.4   -193.1  0.2      3.4      3.9      -6.035   -4.840   -5.038   19
C11   -56.3   26.5    -128.0  -9.8     1.7      -7.9     7.008    0.288    6.751    61
H12   -165.0  -357.7  149.4   -4.7     -1.6     -0.3     1.105    2.887    -1.481   5
H13   -187.4  -196.7  167.5   -0.4     -0.2     -2.0     -0.615   1.421    1.108    1
H14   41.5    -313.7  16.5    4.3      0.4      -4.2     -1.423   1.614    1.433    6
H15   127.3   -164.0  273.5   -2.5     -2.2     -2.4     1.397    -0.351   2.502    4
H16   163.0   142.3   120.4   3.6      4.4      -3.8     -1.203   -0.618   -0.962   2
H17   155.1   342.8   -13.2   12.2     -1.5     -0.2     -2.604   -2.020   -1.781   14
H18   -119.2  132.7   -284.5  -3.1     -9.6     2.3      1.051    1.999    0.904    10
H19   -96.4   -67.8   -147.1  3.4      -3.0     2.0      -1.683   -1.465   -1.451   2

Sum of the work: 311 zJ. Energy above the relaxed shape: 311 zJ

## C=C[C@@H](OC(=O)CC(C)C)SC

atom  x (pm)  y (pm)  z (pm)  dx (pm)  dy (pm)  dz (pm)  Fx (nN)  Fy (nN)  Fz (nN)  work (zJ)
C1    -338.3  36.6    -54.0   2.4      -0.6     -1.3     -1.109   1.226    0.341    2
C2    -292.8  131.0   30.8    2.3      1.6      -0.9     -1.414   -1.726   -1.745   2
C3    -162.2  127.4   95.1    -1.0     0.1      -2.3     1.610    0.649    2.915    4
O4    -97.3   5.5     66.9    -2.7     -0.2     2.6      0.543    -1.378   -1.874   3
C5    -5.0    -41.1   153.6   0.3      -1.3     -2.2     -0.165   2.667    4.054    6
O6    7.2     14.2    263.8   -3.8     3.1      0.3      0.478    -2.385   -3.144   5
C7    73.6    -160.6  100.8   5.1      -1.4     -1.7     -5.001   0.832    0.205    14
C8    144.4   -127.3  -27.8   -2.3     0.3      -2.3     2.132    -0.570   1.934    5
C9    242.4   -10.8   -1.6    -0.3     0.6      1.8      -0.748   -1.334   -1.369   2
C10   217.5   -253.5  -69.4   -3.5     -1.3     2.4      1.309    0.615    -2.979   6
S11   -56.8   270.9   51.3    4.0      -0.2     0.2      -0.560   -0.542   -0.019   1
C12   -57.1   248.6   -127.0  -0.8     -0.4     0.6      -0.388   1.834    -0.834   0
H13   -279.5  -50.2   -79.5   2.1      -1.0     -0.6     0.017    0.055    -0.043   0
H14   -440.0  46.3    -96.9   -0.9     -0.4     -0.5     1.352    -0.194   0.504    1
H15   -354.8  214.5   56.7    0.3      -1.6     0.0      -0.231   0.546    0.076    0
H16   -170.5  135.2   205.6   -0.3     -0.2     0.0      -0.097   0.182    -0.994   0
H17   -6.4    -238.1  82.8    -2.4     0.3      0.2      1.398    0.759    0.186    2
H18   133.7   -192.3  182.9   -2.2     0.7      1.9      1.240    -0.448   0.442    1
H19   72.9    -101.1  -103.1  -1.6     -1.9     -0.9     -0.705   0.411    -0.622   0
H20   313.4   -36.1   74.9    -1.0     -0.5     -0.4     0.329    -0.262   0.817    0
H21   298.9   8.7     -91.1   0.1      -1.2     3.3      0.415    0.274    -0.719   1
H22   190.1   78.8    25.0    -0.1     -0.8     -1.2     -0.454   0.869    0.441    1
H23   294.6   -282.3  1.2     1.8      1.9      -2.7     -0.192   -0.190   0.597    1
H24   274.7   -228.3  -162.9  -1.3     4.2      0.9      -0.846   -0.795   0.925    1
H25   150.4   -338.2  -91.0   -2.1     -3.4     -0.6     0.424    0.570    0.294    2
H26   -159.3  257.2   -170.6  -3.4     2.9      0.1      1.264    -0.226   0.574    2
H27   5.9     331.0   -166.7  1.4      0.6      -0.2     -0.673   -0.831   0.283    1
H28   -10.7   155.0   -152.9  -1.1     0.8      0.2      0.076    -0.606   -0.250   0

Sum of the work: 63 zJ. Energy above the relaxed shape: 63 zJ

## NCCC(=O)/C=C(\N)O

atom  x (pm)  y (pm)  z (pm)  dx (pm)  dy (pm)  dz (pm)  Fx (nN)  Fy (nN)  Fz (nN)  work (zJ)
N1    -135.5  179.8   83.4    12.4     -1.5     6.1      -10.993  12.661   -4.319   91
C2    -181.0  125.1   -42.2   13.5     -1.5     8.1      -9.021   4.174    -2.344   74
C3    -75.5   97.9    -136.2  0.3      17.1     -2.0     -3.570   -14.994  -2.671   126
C4    -9.8    -38.7   -71.0   -1.3     -0.5     -1.8     2.763    1.466    2.351    4
O5    -69.9   -150.1  -64.7   -4.2     -1.7     8.7      1.785    4.040    -1.023   12
C6    122.8   -9.3    3.3     7.0      6.8      5.3      -7.566   -16.298  1.533    78
C7    173.7   -128.1  83.7    -7.1     -9.1     21.4     6.292    10.108   -5.568   128
N8    141.7   -251.2  58.0    6.4      -7.4     -9.2     5.139    -3.742   5.718    -4
O9    311.0   -106.3  135.1   13.5     -3.6     7.9      -7.020   -11.202  1.417    22
H10   -98.8   110.9   123.9   3.6      2.4      -7.4     5.833    -10.643  8.349    33
H11   -230.3  219.4   139.6   -3.8     6.5      7.3      5.916    -2.796   -2.810   31
H12   -261.3  43.3    -39.4   2.1      1.0      0.1      2.415    0.794    0.554    -3
H13   -246.9  206.9   -96.8   0.0      0.9      6.6      1.824    -1.625   1.951    -6
H14   -12.3   170.7   -147.7  -6.4     7.1      -1.5     5.927    6.207    -1.136   -4
H15   -116.7  50.6    -239.0  -5.5     1.9      -6.9     1.139    2.576    3.439    13
H16   160.2   79.3    4.6     0.7      -3.2     5.2      3.877    8.436    0.607    11
H17   54.6    -259.0  19.6    7.2      0.9      0.7      -4.934   -1.027   -2.125   19
H18   184.5   -326.4  120.0   -3.8     -12.0    5.5      -1.559   2.310    -2.229   17
H19   324.5   -21.8   117.7   0.7      -11.2    -2.1     1.752    9.557    -1.696   51

Sum of the work: 691 zJ. Energy above the relaxed shape: 710 zJ